## Deprotonation enthalpies, computed (gas phase, 298.15 K, from a machine-learned potential, ±2 kJ/mol)

### C=CCC(C#N)CC

| ion formed | atom | deprotonation enthalpy (kJ/mol) |
| --- | --- | --- |
| C=CC[C-](C#N)CC | C | 1558.9 |

### COc1ccc(C(C)=O)nn1

| ion formed | atom | deprotonation enthalpy (kJ/mol) |
| --- | --- | --- |
| [CH2-]C(=O)c1ccc(OC)nn1 | C | 1505.1 |

### NC(=O)C1CCCC(C(F)(F)F)O1

| ion formed | atom | deprotonation enthalpy (kJ/mol) |
| --- | --- | --- |
| [NH-]C(=O)C1CCCC(C(F)(F)F)O1 | N | 1476.3 |
| NC(=O)[C-]1CCCC(C(F)(F)F)O1 | C | 1545.5 |

### CC(=O)CNC(=O)Cc1ccccc1

| ion formed | atom | deprotonation enthalpy (kJ/mol) |
| --- | --- | --- |
| CC(=O)C[N-]C(=O)Cc1ccccc1 | N | 1454.1 |
| CC(=O)[CH-]NC(=O)Cc1ccccc1 | C | 1469.3 |
| CC(=O)CNC(=O)[CH-]c1ccccc1 | C | 1473.3 |
| [CH2-]C(=O)CNC(=O)Cc1ccccc1 | C | 1482.7 |

### OC(=CF)COc1ccccc1

| ion formed | atom | deprotonation enthalpy (kJ/mol) |
| --- | --- | --- |
| [O-]C(=CF)COc1ccccc1 | O | 1451.0 |

### C#Cc1nc(Br)co1

| ion formed | atom | deprotonation enthalpy (kJ/mol) |
| --- | --- | --- |
| [C-]#Cc1nc(Br)co1 | C | 1493.6 |

### O=C(NC[N+](=O)[O-])c1ccccc1

| ion formed | atom | deprotonation enthalpy (kJ/mol) |
| --- | --- | --- |
| O=C([N-]C[N+](=O)[O-])c1ccccc1 | N | 1415.8 |
| O=C(N[CH-][N+](=O)[O-])c1ccccc1 | C | 1430.2 |

### Cc1cc(OC(F)(F)F)c(N)c(CP(C)C)c1F

| ion formed | atom | deprotonation enthalpy (kJ/mol) |
| --- | --- | --- |
| Cc1cc(OC(F)(F)F)c([NH-])c(CP(C)C)c1F | N | 1483.4 |

### CC(=O)Nc1c[nH]c(C(F)(F)F)n1

| ion formed | atom | deprotonation enthalpy (kJ/mol) |
| --- | --- | --- |
| CC(=O)Nc1c[n-]c(C(F)(F)F)n1 | N | 1382.1 |
| CC(=O)[N-]c1c[nH]c(C(F)(F)F)n1 | N | 1451.8 |
| [CH2-]C(=O)Nc1c[nH]c(C(F)(F)F)n1 | C | 1533.3 |

### CC(=O)N1CCC(C)CC1=O

| ion formed | atom | deprotonation enthalpy (kJ/mol) |
| --- | --- | --- |
| CC(=O)N1CCC(C)[CH-]C1=O | C | 1500.4 |
| [CH2-]C(=O)N1CCC(C)CC1=O | C | 1538.6 |